## Conformers, computed (gas phase, atoms numbered as in the SMILES, hydrogens last, from a machine-learned potential, ±0.1 kcal/mol)

### COc1ccc(C(=O)CC(=O)S(C)(=O)=O)cc1

{"conformer": "1", "shape": "C1-O2-C3-C4 -180°; C5-C6-C7-O8 4°; C6-C7-C9-C10 69°; C7-C9-C10-O11 30°; C9-C10-S12-C13 -178°", "delta_e_kcal_per_mol": 0.00}
{"conformer": "2", "shape": "C1-O2-C3-C4 0°; C5-C6-C7-O8 179°; C6-C7-C9-C10 -174°; C7-C9-C10-O11 -102°; C9-C10-S12-C13 -126°", "delta_e_kcal_per_mol": 0.47}
{"conformer": "3", "shape": "C1-O2-C3-C4 -180°; C5-C6-C7-O8 -177°; C6-C7-C9-C10 174°; C7-C9-C10-O11 102°; C9-C10-S12-C13 128°", "delta_e_kcal_per_mol": 0.50}
{"conformer": "4", "shape": "C1-O2-C3-C4 179°; C5-C6-C7-O8 178°; C6-C7-C9-C10 -172°; C7-C9-C10-O11 -103°; C9-C10-S12-C13 -126°", "delta_e_kcal_per_mol": 0.50}

### CCCC(=O)O/N=C\S(C)(=O)=O

{"conformer": "1", "shape": "C1-C2-C3-C4 69°; C2-C3-C4-O5 16°; C3-C4-O6-N7 -178°; C4-O6-N7-C8 -175°; N7-C8-S9-C10 -60°", "delta_e_kcal_per_mol": 0.00}
{"conformer": "2", "shape": "C1-C2-C3-C4 -69°; C2-C3-C4-O5 -16°; C3-C4-O6-N7 176°; C4-O6-N7-C8 -176°; N7-C8-S9-C10 -61°", "delta_e_kcal_per_mol": 0.06}
{"conformer": "3", "shape": "C1-C2-C3-C4 179°; C2-C3-C4-O5 0°; C3-C4-O6-N7 179°; C4-O6-N7-C8 -175°; N7-C8-S9-C10 -60°", "delta_e_kcal_per_mol": 0.13}
{"conformer": "4", "shape": "C1-C2-C3-C4 180°; C2-C3-C4-O5 2°; C3-C4-O6-N7 -6°; C4-O6-N7-C8 176°; N7-C8-S9-C10 51°", "delta_e_kcal_per_mol": 0.18}

### O=C(O)CCN=C=S

{"conformer": "1", "shape": "O1-C2-O3-H9 0°; O1-C2-C4-C5 0°; C2-C4-C5-N6 180°; C4-C5-N6-C7 165°", "delta_e_kcal_per_mol": 0.00}
{"conformer": "2", "shape": "O1-C2-O3-H9 0°; O1-C2-C4-C5 23°; C2-C4-C5-N6 69°; C4-C5-N6-C7 -172°", "delta_e_kcal_per_mol": 0.18}
{"conformer": "3", "shape": "O1-C2-O3-H9 -1°; O1-C2-C4-C5 141°; C2-C4-C5-N6 -61°; C4-C5-N6-C7 180°", "delta_e_kcal_per_mol": 1.04}
{"conformer": "4", "shape": "O1-C2-O3-H9 0°; O1-C2-C4-C5 -135°; C2-C4-C5-N6 178°; C4-C5-N6-C7 -179°", "delta_e_kcal_per_mol": 1.51}

13
O=C(O)CCN=C=S conformer 1, 0.00 kcal/mol
O 0.8291 1.5075 -1.6580
C 1.3768 0.8708 -0.7964
O 2.7033 0.9186 -0.5787
C 0.6921 -0.0640 0.1581
C -0.8019 -0.1075 -0.1015
N -1.4301 -1.0141 0.8173
C -2.4644 -1.3720 1.2864
S -3.7697 -1.9280 1.9762
H 3.0661 1.5372 -1.2255
H 0.9009 0.2624 1.1767
H 1.1344 -1.0543 0.0521
H -0.9987 -0.4403 -1.1193
H -1.2379 0.8837 0.0127

13
O=C(O)CCN=C=S conformer 2, 0.18 kcal/mol
O -0.8487 1.2495 1.3184
C -1.1286 0.1202 1.0179
O -1.7517 -0.7307 1.8534
C -0.8723 -0.5081 -0.3262
C 0.2437 0.1971 -1.0680
N 1.5069 -0.0480 -0.4271
C 2.6570 0.2667 -0.4283
S 4.1964 0.5943 -0.3398
H -1.9052 -0.2451 2.6741
H -0.6572 -1.5668 -0.1999
H -1.7985 -0.4294 -0.8985
H 0.2981 -0.1702 -2.0920
H 0.0603 1.2703 -1.0839

13
O=C(O)CCN=C=S conformer 3, 1.04 kcal/mol
O 1.0192 2.4067 -0.4159
C 0.4611 1.3855 -0.7093
O -0.7768 1.3534 -1.2456
C 1.0493 0.0061 -0.5666
C 0.0524 -1.0351 -0.0894
N -0.4632 -0.6818 1.2048
C -1.2049 -1.0171 2.0757
S -2.1492 -1.3597 3.2906
H -1.0703 2.2713 -1.3061
H 1.8933 0.0820 0.1132
H 1.4262 -0.2923 -1.5464
H 0.5422 -2.0056 -0.0177
H -0.7793 -1.1135 -0.7873

13
O=C(O)CCN=C=S conformer 4, 1.51 kcal/mol
O -2.7023 0.1329 1.1943
C -1.7870 0.4591 0.4892
O -1.5839 1.7373 0.1014
C -0.7507 -0.4697 -0.0806
C 0.6632 0.0807 0.0458
N 1.6023 -0.8672 -0.4835
C 2.7583 -1.0849 -0.6747
S 4.2533 -1.4823 -0.9792
H -2.2943 2.2575 0.4977
H -0.8419 -1.4230 0.4312
H -0.9816 -0.6261 -1.1352
H 0.9066 0.2677 1.0923
H 0.7582 1.0180 -0.4988

### COC[SiH2]OCCC#N

{"conformer": "1", "shape": "C1-O2-C3-Si4 174°; O2-C3-Si4-O5 -64°; C3-Si4-O5-C6 60°; Si4-O5-C6-C7 -127°; O5-C6-C7-C8 63°", "delta_e_kcal_per_mol": 0.00}
{"conformer": "2", "shape": "C1-O2-C3-Si4 -178°; O2-C3-Si4-O5 -64°; C3-Si4-O5-C6 79°; Si4-O5-C6-C7 -94°; O5-C6-C7-C8 -59°", "delta_e_kcal_per_mol": 1.45}
{"conformer": "3", "shape": "C1-O2-C3-Si4 -179°; O2-C3-Si4-O5 -60°; C3-Si4-O5-C6 67°; Si4-O5-C6-C7 167°; O5-C6-C7-C8 178°", "delta_e_kcal_per_mol": 1.81}
{"conformer": "4", "shape": "C1-O2-C3-Si4 180°; O2-C3-Si4-O5 59°; C3-Si4-O5-C6 -72°; Si4-O5-C6-C7 -152°; O5-C6-C7-C8 65°", "delta_e_kcal_per_mol": 1.99}
{"conformer": "5", "shape": "C1-O2-C3-Si4 177°; O2-C3-Si4-O5 47°; C3-Si4-O5-C6 31°; Si4-O5-C6-C7 -114°; O5-C6-C7-C8 -179°", "delta_e_kcal_per_mol": 2.05}

### CSC1(CC[C@@H]2CC[C@@H](O)C[C@@H](Cl)CC2)CCCNCCC1

{"conformer": "1", "shape": "C1-S2-C3-C4 -59°; S2-C3-C4-C5 -57°; C3-C4-C5-C6 176°; C4-C5-C6-C7 -72°; C8-C9-O10-H36 -51°", "delta_e_kcal_per_mol": 0.00}
{"conformer": "2", "shape": "C1-S2-C3-C4 -74°; S2-C3-C4-C5 164°; C3-C4-C5-C6 64°; C4-C5-C6-C7 -177°; C8-C9-O10-H36 61°", "delta_e_kcal_per_mol": 1.43}
{"conformer": "3", "shape": "C1-S2-C3-C4 74°; S2-C3-C4-C5 -175°; C3-C4-C5-C6 -162°; C4-C5-C6-C7 63°; C8-C9-O10-H36 60°", "delta_e_kcal_per_mol": 1.96}
{"conformer": "4", "shape": "C1-S2-C3-C4 69°; S2-C3-C4-C5 61°; C3-C4-C5-C6 86°; C4-C5-C6-C7 177°; C8-C9-O10-H36 57°", "delta_e_kcal_per_mol": 2.23}
{"conformer": "5", "shape": "C1-S2-C3-C4 -65°; S2-C3-C4-C5 180°; C3-C4-C5-C6 171°; C4-C5-C6-C7 -169°; C8-C9-O10-H36 -49°", "delta_e_kcal_per_mol": 2.48}

### CSC1(CC[C@@H]2CC[C@@H](O)C[C@H](Cl)CC2)CCCNCCC1

{"conformer": "1", "shape": "C1-S2-C3-C4 52°; S2-C3-C4-C5 54°; C3-C4-C5-C6 178°; C4-C5-C6-C7 -170°; C8-C9-O10-H36 -59°", "delta_e_kcal_per_mol": 0.00}
{"conformer": "2", "shape": "C1-S2-C3-C4 -65°; S2-C3-C4-C5 -63°; C3-C4-C5-C6 172°; C4-C5-C6-C7 -63°; C8-C9-O10-H36 62°", "delta_e_kcal_per_mol": 1.30}
{"conformer": "3", "shape": "C1-S2-C3-C4 52°; S2-C3-C4-C5 60°; C3-C4-C5-C6 -169°; C4-C5-C6-C7 -169°; C8-C9-O10-H36 -162°", "delta_e_kcal_per_mol": 2.00}
{"conformer": "4", "shape": "C1-S2-C3-C4 49°; S2-C3-C4-C5 57°; C3-C4-C5-C6 -179°; C4-C5-C6-C7 63°; C8-C9-O10-H36 -162°", "delta_e_kcal_per_mol": 3.59}
{"conformer": "5", "shape": "C1-S2-C3-C4 166°; S2-C3-C4-C5 64°; C3-C4-C5-C6 -167°; C4-C5-C6-C7 -60°; C8-C9-O10-H36 -163°", "delta_e_kcal_per_mol": 3.96}